## Reaction thermochemistry (calculated, gas phase, 298.15 K, ±0.7 kcal/mol)

| reaction | type | heat of reaction (kcal/mol) |
| --- | --- | --- |
| CSc1cnc(Cl)nn1 + Br (hydrogen bromide) -> CSc1cnc(Br)nn1 + Cl (hydrogen chloride) | reverse of the exchange of bromine for chlorine | -0.3 |
| ClCSc1cnc(Br)nn1 + Cl (hydrogen chloride) -> CSc1cnc(Br)nn1 + ClCl (chlorine) | reverse of the chlorination of a saturated carbon | 24.4 |
| C=C (ethylene) + CC(c1ccncc1)S(C)=O -> C=CC(c1ccncc1)S(C)=O + C (methane) | reverse of the exchange of groups with methane | -3.8 |
| C=CC(Cl)(c1ccncc1)S(C)=O + Cl (hydrogen chloride) -> C=CC(c1ccncc1)S(C)=O + ClCl (chlorine) | reverse of the chlorination of a saturated carbon | 27.1 |
| OC(Cl)(Cc1ccc(Cl)cc1)CC1CO1 -> OC(=CC1CO1)Cc1ccc(Cl)cc1 + Cl (hydrogen chloride) | reverse of the addition of hydrogen chloride to the C=C bond | 13.8 |
| OC(=CC1(Cl)CO1)Cc1ccc(Cl)cc1 + Cl (hydrogen chloride) -> OC(=CC1CO1)Cc1ccc(Cl)cc1 + ClCl (chlorine) | reverse of the chlorination of a saturated carbon | 30.5 |